Computed enthalpies of homolysis (gas phase, 298.15 K, some bonds left out, from a machine-learned potential, ±0.5 kcal/mol)

**COCCNC(=O)CC(F)(F)F**

bond	radicals formed	enthalpy of homolysis (kcal/mol)
C-O	[CH3] + [O]CCNC(=O)CC(F)(F)F	84.4
C-O	C[O] + [CH2]CNC(=O)CC(F)(F)F	87.9
C-C	[CH2]OC + [CH2]NC(=O)CC(F)(F)F	82.1
C-N	[CH2]COC + [NH]C(=O)CC(F)(F)F	99.9
C-N	COCC[NH] + O=[C]CC(F)(F)F	99.8
C-C	COCCN[C]=O + [CH2]C(F)(F)F	88.5
C-C	[CH2]C(=O)NCCOC + F[C](F)F	95.4
C-F	COCCNC(=O)C[C](F)F + [F]	126.6
C-H	[CH2]OCCNC(=O)CC(F)(F)F + [H]	96.9
C-H	CO[CH]CNC(=O)CC(F)(F)F + [H]	96.3
C-H	COC[CH]NC(=O)CC(F)(F)F + [H]	94.0
N-H	COCC[N]C(=O)CC(F)(F)F + [H]	110.8
C-H	COCCNC(=O)[CH]C(F)(F)F + [H]	101.2

**NC(=O)c1ccnc(C=O)n1**

bond	radicals formed	enthalpy of homolysis (kcal/mol)
C-N	[NH2] + O=[C]c1ccnc(C=O)n1	107.6
C-C	N[C]=O + O=Cc1n[c]ccn1	99.3
C-C	NC(=O)c1ccn[c]n1 + [CH]=O	92.2
N-H	[NH]C(=O)c1ccnc(C=O)n1 + [H]	117.9
C-H	NC(=O)c1[c]cnc(C=O)n1 + [H]	117.2
C-H	NC(=O)c1c[c]nc(C=O)n1 + [H]	108.2
C-H	NC(=O)c1ccnc([C]=O)n1 + [H]	92.5

**CNS(=O)(=O)c1cccc(F)c1**

bond	radicals formed	enthalpy of homolysis (kcal/mol)
C-N	[CH3] + [NH]S(=O)(=O)c1cccc(F)c1	88.9
N-S	C[NH] + O=[S](=O)c1cccc(F)c1	74.8
C-S	CN[S](=O)=O + Fc1c[c]ccc1	84.3
C-F	CNS(=O)(=O)c1c[c]ccc1 + [F]	126.1
C-H	[CH2]NS(=O)(=O)c1cccc(F)c1 + [H]	95.9
N-H	C[N]S(=O)(=O)c1cccc(F)c1 + [H]	101.1
C-H	CNS(=O)(=O)c1[c]ccc(F)c1 + [H]	115.3
C-H	CNS(=O)(=O)c1c[c]cc(F)c1 + [H]	113.5
C-H	CNS(=O)(=O)c1cc[c]c(F)c1 + [H]	115.6
C-H	CNS(=O)(=O)c1[c]c(F)ccc1 + [H]	116.8

**CCC(O)(CC1CC1)OC**

bond	radicals formed	enthalpy of homolysis (kcal/mol)
C-C	[CH3] + [CH2]C(O)(CC1CC1)OC	90.7
C-C	[CH2]C + CO[C](O)CC1CC1	88.6
C-O	CC[C](CC1CC1)OC + [OH]	101.3
C-C	CC[C](O)OC + [CH2]C1CC1	85.7
C-C	[CH2]C(O)(CC)OC + [CH]1CC1	100.3
C-O	CC[C](O)CC1CC1 + C[O]	89.5
C-O	CCC([O])(O)CC1CC1 + [CH3]	83.8
C-H	[CH2]CC(O)(CC1CC1)OC + [H]	100.8
C-H	C[CH]C(O)(CC1CC1)OC + [H]	99.1
O-H	CCC([O])(CC1CC1)OC + [H]	106.8
C-H	CCC(O)([CH]C1CC1)OC + [H]	98.1
C-H	CCC(O)(C[C]1CC1)OC + [H]	107.0
C-H	CCC(O)(CC1[CH]C1)OC + [H]	108.8
C-H	[CH2]OC(O)(CC)CC1CC1 + [H]	96.1

**O=Cc1cccc(CCBr)c1**

bond	radicals formed	enthalpy of homolysis (kcal/mol)
C-C	[CH]=O + BrCCc1c[c]ccc1	98.9
C-C	O=Cc1c[c]ccc1 + [CH2]CBr	100.9
C-C	[CH2]c1cccc(C=O)c1 + [CH2]Br	77.9
C-Br	[CH2]Cc1cccc(C=O)c1 + [Br]	71.5
C-H	O=[C]c1cccc(CCBr)c1 + [H]	91.1
C-H	O=Cc1[c]ccc(CCBr)c1 + [H]	113.6
C-H	O=Cc1c[c]cc(CCBr)c1 + [H]	113.1
C-H	O=Cc1cc[c]c(CCBr)c1 + [H]	112.8
C-H	O=Cc1cccc([CH]CBr)c1 + [H]	87.2
C-H	O=Cc1cccc(C[CH]Br)c1 + [H]	99.0
C-H	O=Cc1[c]c(CCBr)ccc1 + [H]	113.4

**O=CCC(Cc1ccc(C(F)(F)F)cc1)B(O)O**

bond	radicals formed	enthalpy of homolysis (kcal/mol)
C-C	[CH]=O + [CH2]C(Cc1ccc(C(F)(F)F)cc1)B(O)O	84.6
C-C	[CH2]C=O + OB(O)[CH]Cc1ccc(C(F)(F)F)cc1	77.6
C-C	O=CC[CH]B(O)O + [CH2]c1ccc(C(F)(F)F)cc1	71.6
C-C	[CH2]C(CC=O)B(O)O + FC(F)(F)c1cc[c]cc1	102.4
C-C	O=CCC(Cc1cc[c]cc1)B(O)O + F[C](F)F	111.2
C-F	O=CCC(Cc1ccc([C](F)F)cc1)B(O)O + [F]	119.8
C-B	O=CC[CH]Cc1ccc(C(F)(F)F)cc1 + O[B]O	102.0
B-O	O=CCC([B]O)Cc1ccc(C(F)(F)F)cc1 + [OH]	148.7
C-H	O=[C]CC(Cc1ccc(C(F)(F)F)cc1)B(O)O + [H]	89.9
C-H	O=C[CH]C(Cc1ccc(C(F)(F)F)cc1)B(O)O + [H]	91.6
C-H	O=CC[C](Cc1ccc(C(F)(F)F)cc1)B(O)O + [H]	90.7
C-H	O=CCC([CH]c1ccc(C(F)(F)F)cc1)B(O)O + [H]	86.5
C-H	O=CCC(Cc1[c]cc(C(F)(F)F)cc1)B(O)O + [H]	113.3
C-H	O=CCC(Cc1c[c]c(C(F)(F)F)cc1)B(O)O + [H]	114.2
O-H	[O]B(O)C(CC=O)Cc1ccc(C(F)(F)F)cc1 + [H]	114.7

**CC(=O)OOC(=O)CC1CO1**

bond	radicals formed	enthalpy of homolysis (kcal/mol)
C-O	C[C]=O + [O]OC(=O)CC1CO1	86.3
O-O	CC([O])=O + [O]C(=O)CC1CO1	35.9
C-O	CC(=O)O[O] + O=[C]CC1CO1	85.8
C-C	[CH2]C(=O)OOC(C)=O + [CH]1CO1	92.4
C-H	[CH2]C(=O)OOC(=O)CC1CO1 + [H]	99.5
C-H	CC(=O)OOC(=O)[CH]C1CO1 + [H]	93.4
C-H	CC(=O)OOC(=O)C[C]1CO1 + [H]	103.1
C-H	CC(=O)OOC(=O)CC1[CH]O1 + [H]	104.3

**OCC1C=CCC=C1**

bond	radicals formed	enthalpy of homolysis (kcal/mol)
C-O	[OH] + [CH2]C1C=CCC=C1	95.7
C-C	[CH2]O + [CH]1C=CCC=C1	62.6
O-H	[O]CC1C=CCC=C1 + [H]	105.4
C-H	O[CH]C1C=CCC=C1 + [H]	94.8
C-H	OC[C]1C=CCC=C1 + [H]	75.5
C-H	OCC1[C]=CCC=C1 + [H]	109.9
C-H	OCC1C=[C]CC=C1 + [H]	110.0
C-H	OCC1C=C[CH]C=C1 + [H]	75.9